Calculated bond strengths (gas phase, 298.15 K, ±2 kJ/mol)

[SiH3]c1ncccn1

bond,radicals formed,bond dissociation enthalpy (kJ/mol)
C-Si,[SiH3] + [c]1ncccn1,383.3
Si-H,[SiH2]c1ncccn1 + [H] (hydrogen atom),377.4
C-H,[SiH3]c1n[c]ccn1 + [H] (hydrogen atom),444.0
C-H,[SiH3]c1nc[c]cn1 + [H] (hydrogen atom),475.3

c1cc(C2CCC2)ncn1

bond,radicals formed,bond dissociation enthalpy (kJ/mol)
C-C,[c]1ccncn1 + [CH]1CCC1,424.0
C-H,[c]1cc(C2CCC2)ncn1 + [H] (hydrogen atom),446.1
C-H,[c]1cncnc1C1CCC1 + [H] (hydrogen atom),476.2
C-H,c1cc([C]2CCC2)ncn1 + [H] (hydrogen atom),368.3
C-H,[CH]1CCC1c1ccncn1 + [H] (hydrogen atom),423.5
C-H,[CH]1CC(c2ccncn2)C1 + [H] (hydrogen atom),420.1
C-H,[c]1nccc(C2CCC2)n1 + [H] (hydrogen atom),453.5

c1ccc(-c2ccnc(C3CC3)n2)cc1

bond,radicals formed,bond dissociation enthalpy (kJ/mol)
C-C,[c]1ccccc1 (phenyl radical) + [c]1ccnc(C2CC2)n1,475.6
C-C,[c]1nccc(-c2ccccc2)n1 + [CH]1CC1,474.3
C-H,[c]1ccc(-c2ccnc(C3CC3)n2)cc1 + [H] (hydrogen atom),472.4
C-H,[c]1cccc(-c2ccnc(C3CC3)n2)c1 + [H] (hydrogen atom),471.5
C-H,[c]1ccccc1-c1ccnc(C2CC2)n1 + [H] (hydrogen atom),466.9
C-H,[c]1cnc(C2CC2)nc1-c1ccccc1 + [H] (hydrogen atom),474.0
C-H,[c]1cc(-c2ccccc2)nc(C2CC2)n1 + [H] (hydrogen atom),445.1
C-H,c1ccc(-c2ccnc([C]3CC3)n2)cc1 + [H] (hydrogen atom),433.1
C-H,[CH]1CC1c1nccc(-c2ccccc2)n1 + [H] (hydrogen atom),456.2

c1ccc(-c2ncccn2)cc1

bond,radicals formed,bond dissociation enthalpy (kJ/mol)
C-C,[c]1ccccc1 (phenyl radical) + [c]1ncccn1,491.6
C-H,[c]1ccc(-c2ncccn2)cc1 + [H] (hydrogen atom),471.6
C-H,[c]1cccc(-c2ncccn2)c1 + [H] (hydrogen atom),471.3
C-H,[c]1ccccc1-c1ncccn1 + [H] (hydrogen atom),476.5
C-H,[c]1ccnc(-c2ccccc2)n1 + [H] (hydrogen atom),443.5
C-H,[c]1cnc(-c2ccccc2)nc1 + [H] (hydrogen atom),480.4

c1ccc(Cc2nccc(C3CC3)n2)cc1

bond,radicals formed,bond dissociation enthalpy (kJ/mol)
C-C,[c]1ccccc1 (phenyl radical) + [CH2]c1nccc(C2CC2)n1,392.2
C-C,[CH2]c1ccccc1 (benzyl radical) + [c]1nccc(C2CC2)n1,375.2
C-C,[c]1ccnc(Cc2ccccc2)n1 + [CH]1CC1,466.5
C-H,[c]1ccc(Cc2nccc(C3CC3)n2)cc1 + [H] (hydrogen atom),471.8
C-H,[c]1cccc(Cc2nccc(C3CC3)n2)c1 + [H] (hydrogen atom),470.4
C-H,[c]1ccccc1Cc1nccc(C2CC2)n1 + [H] (hydrogen atom),473.4
C-H,[CH](c1ccccc1)c1nccc(C2CC2)n1 + [H] (hydrogen atom),346.5
C-H,[c]1cc(C2CC2)nc(Cc2ccccc2)n1 + [H] (hydrogen atom),446.0
C-H,[c]1cnc(Cc2ccccc2)nc1C1CC1 + [H] (hydrogen atom),478.5
C-H,c1ccc(Cc2nccc([C]3CC3)n2)cc1 + [H] (hydrogen atom),429.0
C-H,[CH]1CC1c1ccnc(Cc2ccccc2)n1 + [H] (hydrogen atom),456.6

c1ccc(Cc2ncccn2)cc1

bond,radicals formed,bond dissociation enthalpy (kJ/mol)
C-C,[c]1ccccc1 (phenyl radical) + [CH2]c1ncccn1,390.1
C-C,[CH2]c1ccccc1 (benzyl radical) + [c]1ncccn1,376.1
C-H,[c]1ccc(Cc2ncccn2)cc1 + [H] (hydrogen atom),472.0
C-H,[c]1cccc(Cc2ncccn2)c1 + [H] (hydrogen atom),470.6
C-H,[c]1ccccc1Cc1ncccn1 + [H] (hydrogen atom),473.0
C-H,[CH](c1ccccc1)c1ncccn1 + [H] (hydrogen atom),345.2
C-H,[c]1ccnc(Cc2ccccc2)n1 + [H] (hydrogen atom),444.9
C-H,[c]1cnc(Cc2ccccc2)nc1 + [H] (hydrogen atom),479.3

c1ccc(Oc2nccc(-c3ccco3)n2)cc1

bond,radicals formed,bond dissociation enthalpy (kJ/mol)
C-O,[c]1ccccc1 (phenyl radical) + [O]c1nccc(-c2ccco2)n1,392.6
C-O,[O]c1ccccc1 (phenoxy radical) + [c]1nccc(-c2ccco2)n1,352.6
C-C,[c]1ccnc(Oc2ccccc2)n1 + [c]1ccco1,521.7
C-H,[c]1ccc(Oc2nccc(-c3ccco3)n2)cc1 + [H] (hydrogen atom),474.0
C-H,[c]1cccc(Oc2nccc(-c3ccco3)n2)c1 + [H] (hydrogen atom),471.9
C-H,[c]1ccccc1Oc1nccc(-c2ccco2)n1 + [H] (hydrogen atom),475.8
C-H,[c]1cc(-c2ccco2)nc(Oc2ccccc2)n1 + [H] (hydrogen atom),448.6
C-H,[c]1cnc(Oc2ccccc2)nc1-c1ccco1 + [H] (hydrogen atom),488.1
C-H,[c]1ccoc1-c1ccnc(Oc2ccccc2)n1 + [H] (hydrogen atom),508.0
C-H,[c]1coc(-c2ccnc(Oc3ccccc3)n2)c1 + [H] (hydrogen atom),502.5
C-H,[c]1ccc(-c2ccnc(Oc3ccccc3)n2)o1 + [H] (hydrogen atom),501.6

c1ccc(Oc2ncccn2)cc1

bond,radicals formed,bond dissociation enthalpy (kJ/mol)
C-O,[c]1ccccc1 (phenyl radical) + [O]c1ncccn1,391.0
C-O,[O]c1ccccc1 (phenoxy radical) + [c]1ncccn1,350.6
C-H,[c]1ccc(Oc2ncccn2)cc1 + [H] (hydrogen atom),473.9
C-H,[c]1cccc(Oc2ncccn2)c1 + [H] (hydrogen atom),472.0
C-H,[c]1ccccc1Oc1ncccn1 + [H] (hydrogen atom),476.0
C-H,[c]1ccnc(Oc2ccccc2)n1 + [H] (hydrogen atom),446.7
C-H,[c]1cnc(Oc2ccccc2)nc1 + [H] (hydrogen atom),485.0